## Computed conformers (gas phase, atoms numbered as in the SMILES, hydrogens last, from a machine-learned potential, ±0.4 kJ/mol)

### CCO[C@@H]1CCC[C@H](OCN)S[C@H]1S

conformer: shape | energy above the lowest (kJ/mol)
1: C1-C2-O3-C4 178°; C2-O3-C4-C5 -100°; C7-C8-O9-C10 161°; C8-O9-C10-N11 178°; O9-C10-N11-H30 -62° | 0.00
2: C1-C2-O3-C4 -86°; C2-O3-C4-C5 -83°; C7-C8-O9-C10 162°; C8-O9-C10-N11 176°; O9-C10-N11-H30 57° | 2.72
3: C1-C2-O3-C4 73°; C2-O3-C4-C5 -116°; C7-C8-O9-C10 162°; C8-O9-C10-N11 178°; O9-C10-N11-H30 -63° | 3.65
4: C1-C2-O3-C4 -166°; C2-O3-C4-C5 64°; C7-C8-O9-C10 163°; C8-O9-C10-N11 180°; O9-C10-N11-H30 58° | 6.93
5: C1-C2-O3-C4 70°; C2-O3-C4-C5 -108°; C7-C8-O9-C10 163°; C8-O9-C10-N11 177°; O9-C10-N11-H30 57° | 13.05

### CCO[C@@H]1CCC[C@@H](OCn2nc(O)nc2N(C)C)[C@@H]1NO

1: C1-C2-O3-C4 171°; C2-O3-C4-C5 -164°; C7-C8-O9-C10 -162°; C8-O9-C10-N11 -89°; O9-C10-N11-N12 103°; O3 on C4 equatorial; O9 on C8 axial; N21 on C20 axial | 0.00
2: C1-C2-O3-C4 169°; C2-O3-C4-C5 -158°; C7-C8-O9-C10 -78°; C8-O9-C10-N11 -164°; O9-C10-N11-N12 -123°; O3 on C4 axial; O9 on C8 equatorial; N21 on C20 equatorial | 8.59
3: C1-C2-O3-C4 -180°; C2-O3-C4-C5 39°; C7-C8-O9-C10 -143°; C8-O9-C10-N11 70°; O9-C10-N11-N12 -93°; O3 on C4 axial; O9 on C8 equatorial; N21 on C20 equatorial; hydrogen bond N21-H···O3 2.22 Å | 16.98
4: C1-C2-O3-C4 -83°; C2-O3-C4-C5 -88°; C7-C8-O9-C10 -63°; C8-O9-C10-N11 -56°; O9-C10-N11-N12 98°; O3 on C4 equatorial; O9 on C8 axial; N21 on C20 axial | 18.84
5: C1-C2-O3-C4 -70°; C2-O3-C4-C5 -132°; C7-C8-O9-C10 -74°; C8-O9-C10-N11 -59°; O9-C10-N11-N12 112°; hydrogen bond N21-H···O3 2.13 Å | 22.60

### CCO[C@@H]1CCC[C@@H](OCn2nc(O)nc2N(C)C)[C@H]1NO

1: C1-C2-O3-C4 -174°; C2-O3-C4-C5 -156°; C7-C8-O9-C10 -137°; C8-O9-C10-N11 -63°; O9-C10-N11-N12 94°; O3 on C4 axial; O9 on C8 equatorial; N21 on C20 axial; hydrogen bond N21-H···O9 2.29 Å | 0.00
2: C1-C2-O3-C4 -179°; C2-O3-C4-C5 -141°; C7-C8-O9-C10 -91°; C8-O9-C10-N11 -72°; O9-C10-N11-N12 119°; O3 on C4 equatorial; O9 on C8 axial; N21 on C20 equatorial | 9.51
3: C1-C2-O3-C4 179°; C2-O3-C4-C5 -81°; C7-C8-O9-C10 -159°; C8-O9-C10-N11 60°; O9-C10-N11-N12 -108°; hydrogen bond O22-H···N12 1.98 Å | 11.81
4: C1-C2-O3-C4 -175°; C2-O3-C4-C5 -152°; C7-C8-O9-C10 -173°; C8-O9-C10-N11 54°; O9-C10-N11-N12 48°; O3 on C4 axial; O9 on C8 equatorial; N21 on C20 axial | 13.42
5: C1-C2-O3-C4 -172°; C2-O3-C4-C5 -80°; C7-C8-O9-C10 -179°; C8-O9-C10-N11 -112°; O9-C10-N11-N12 110°; O3 on C4 equatorial; O9 on C8 axial; N21 on C20 equatorial; hydrogen bond N21-H···N12 2.09 Å; hydrogen bond O22-H···O3 1.98 Å | 15.84